Geometry and vibrations, computed (isolated molecules, Å, at the energy minimum)

C[C@@H]1C[C@@H](C(F)F)[C@@H](CC(F)F)N(C=O)C1, C10H15F4NO:

Frequencies (harmonic, cm-1): 49, 56, 61, 89, 105, 110, 141, 151, 196, 209, 236, 244, 276, 292, 369, 375, 406, 421, 449, 474, 507, 544, 567, 607, 613, 719, 748, 823, 833, 891, 915, 943, 962, 981, 1007, 1025, 1027, 1056, 1076, 1094, 1107, 1136, 1146, 1160, 1178, 1184, 1220, 1230, 1257, 1287, 1308, 1318, 1346, 1358, 1368, 1380, 1392, 1396, 1406, 1416, 1419, 1424, 1426, 1428, 1450, 1473, 1480, 1496, 1501, 1512, 1516, 1739, 2996, 3027, 3035, 3038, 3047, 3052, 3072, 3085, 3092, 3093, 3104, 3112, 3113, 3117, 3137
Zero-point energy: 159.0 kcal/mol
Entropy at 298.15 K (vibrations below 60 cm^-1 counted as 60): 526.0 J/(mol K)
Rotational constants (GHz): 0.555, 0.474, 0.340

31
C10H15F4NO
C -1.43 -2.38 1.01
C -0.13 -2.01 0.30
C 0.77 -1.13 1.16
C 0.19 0.28 1.32
C 1.05 1.10 2.26
F 2.35 1.13 1.87
F 0.62 2.40 2.28
C -0.08 0.95 -0.03
C 1.17 1.41 -0.79
C 0.85 1.98 -2.15
F 1.94 2.65 -2.62
F 0.60 0.98 -3.04
N -0.90 0.03 -0.81
C -1.99 0.49 -1.46
O -2.40 1.64 -1.43
C -0.39 -1.31 -1.03
H -1.24 -2.83 1.98
H -2.07 -1.50 1.16
H -2.00 -3.10 0.41
H 0.41 -2.94 0.09
H 0.91 -1.58 2.15
H 1.76 -1.06 0.71
H -0.77 0.21 1.82
H 1.02 0.72 3.28
H -0.71 1.83 0.13
H 1.90 0.61 -0.92
H 1.65 2.20 -0.21
H -0.00 2.65 -2.16
H -2.51 -0.30 -2.03
H -1.13 -1.86 -1.62
H 0.53 -1.27 -1.61

C[C@@H]1C[C@@H](C(F)F)[C@H](CC(F)F)N(C=O)C1, C10H15F4NO:

Frequencies (harmonic, cm-1): 32, 40, 53, 61, 92, 105, 110, 184, 216, 233, 234, 254, 300, 316, 326, 347, 372, 429, 438, 490, 494, 546, 555, 568, 601, 662, 741, 832, 864, 881, 906, 933, 981, 988, 1014, 1028, 1047, 1076, 1096, 1116, 1125, 1137, 1142, 1156, 1160, 1191, 1205, 1246, 1257, 1280, 1297, 1319, 1330, 1338, 1352, 1367, 1385, 1395, 1404, 1412, 1415, 1419, 1437, 1444, 1454, 1474, 1482, 1495, 1505, 1508, 1509, 1747, 2992, 3005, 3027, 3031, 3040, 3059, 3067, 3083, 3097, 3103, 3104, 3107, 3119, 3125, 3128
Zero-point energy: 158.7 kcal/mol
Entropy at 298.15 K (vibrations below 60 cm^-1 counted as 60): 531.8 J/(mol K)
Rotational constants (GHz): 0.584, 0.365, 0.325

31
C10H15F4NO
C 0.81 3.09 -0.02
C 0.60 1.65 -0.47
C -0.89 1.34 -0.63
C -1.15 -0.13 -0.98
C -0.71 -0.45 -2.39
F -1.10 -1.71 -2.72
F -1.32 0.39 -3.27
C -0.46 -1.08 0.00
C -1.18 -1.12 1.35
C -0.52 -2.06 2.32
F -1.24 -2.11 3.47
F -0.50 -3.32 1.80
N 0.94 -0.69 0.15
C 1.95 -1.55 -0.15
O 3.13 -1.28 -0.09
C 1.23 0.68 0.52
H 0.33 3.26 0.95
H 1.87 3.32 0.09
H 0.38 3.79 -0.73
H 1.10 1.52 -1.43
H -1.33 1.98 -1.39
H -1.39 1.57 0.31
H -2.23 -0.32 -0.95
H 0.36 -0.38 -2.56
H -0.46 -2.09 -0.41
H -1.23 -0.14 1.81
H -2.21 -1.47 1.20
H 0.50 -1.79 2.57
H 1.58 -2.55 -0.44
H 2.31 0.78 0.55
H 0.84 0.89 1.53

C#CC[C@H]1CC[C@@H](CC=C)CC1, C12H18:

Frequencies (harmonic, cm-1): 36, 66, 75, 90, 147, 187, 247, 266, 284, 336, 343, 384, 396, 432, 439, 474, 599, 631, 637, 648, 682, 792, 796, 826, 870, 899, 916, 933, 938, 962, 972, 991, 1002, 1022, 1048, 1085, 1095, 1104, 1112, 1167, 1177, 1189, 1245, 1262, 1271, 1292, 1303, 1317, 1324, 1343, 1357, 1368, 1384, 1389, 1398, 1399, 1416, 1458, 1479, 1483, 1489, 1497, 1502, 1510, 1693, 2170, 3002, 3008, 3017, 3018, 3027, 3029, 3032, 3038, 3062, 3070, 3074, 3078, 3079, 3085, 3132, 3142, 3232, 3463
Zero-point energy: 169.0 kcal/mol
Entropy at 298.15 K (vibrations below 60 cm^-1 counted as 60): 460.0 J/(mol K)
Rotational constants (GHz): 1.278, 0.626, 0.518

30
C12H18
C -2.04 -3.08 0.38
C -2.36 -1.96 0.69
C -2.72 -0.58 1.04
C -1.67 0.45 0.61
C -0.34 0.21 1.32
C 0.71 1.23 0.89
C 0.91 1.26 -0.63
C 1.59 -0.01 -1.16
C 2.98 -0.18 -0.62
C 3.40 -1.23 0.08
C -0.44 1.50 -1.32
C -1.49 0.47 -0.90
H -1.77 -4.07 0.12
H -3.68 -0.34 0.58
H -2.87 -0.53 2.12
H -2.05 1.43 0.93
H -0.48 0.26 2.40
H 0.01 -0.80 1.09
H 0.39 2.23 1.21
H 1.66 1.03 1.38
H 1.56 2.10 -0.88
H 1.01 -0.90 -0.92
H 1.63 0.06 -2.25
H 3.68 0.63 -0.83
H 4.41 -1.30 0.44
H 2.73 -2.05 0.31
H -0.31 1.48 -2.41
H -0.79 2.50 -1.06
H -2.45 0.71 -1.38
H -1.21 -0.52 -1.24